Computed deprotonation enthalpies of CCCC(C)CC=O (isolated molecules, 298.15 K, from a machine-learned potential, ±0.5 kcal/mol)

| ion formed | atom | deprotonation enthalpy (kcal/mol) |
| --- | --- | --- |
| CCCC(C)[CH-]C=O | C | 360.7 |